Conformers, computed (isolated molecules, atoms numbered as in the SMILES, hydrogens last, ±0.1 kcal/mol)

N=C(CCN)OCCC(=O)O:

conformer	shape	energy above the lowest (kcal/mol)
1	N1-C2-C3-C4 124°; C2-C3-C4-N5 -51°; C3-C4-N5-H17 -171°; N1-C2-O6-C7 -6°; C2-O6-C7-C8 -80°; hydrogen bond O11-H···N5 1.89 Å	0.00
2	N1-C2-C3-C4 106°; C2-C3-C4-N5 -63°; C3-C4-N5-H17 76°; N1-C2-O6-C7 -1°; C2-O6-C7-C8 -77°	1.38
3	N1-C2-C3-C4 114°; C2-C3-C4-N5 -46°; C3-C4-N5-H17 -40°; N1-C2-O6-C7 -10°; C2-O6-C7-C8 -75°; hydrogen bond O11-H···N5 1.81 Å	1.87
4	N1-C2-C3-C4 -24°; C2-C3-C4-N5 66°; C3-C4-N5-H17 63°; N1-C2-O6-C7 -1°; C2-O6-C7-C8 -80°; hydrogen bond N1-H···N5 2.20 Å	1.98
5	N1-C2-C3-C4 -116°; C2-C3-C4-N5 59°; C3-C4-N5-H17 -60°; N1-C2-O6-C7 0°; C2-O6-C7-C8 -81°	2.46

N=C(CCN)OCS:

conformer	shape	energy above the lowest (kcal/mol)
1	N1-C2-C3-C4 -25°; C2-C3-C4-N5 66°; C3-C4-N5-H14 -178°; N1-C2-O6-C7 -2°; C2-O6-C7-S8 -77°; hydrogen bond N1-H···N5 2.17 Å	0.00
2	N1-C2-C3-C4 -93°; C2-C3-C4-N5 63°; C3-C4-N5-H14 -69°; N1-C2-O6-C7 -1°; C2-O6-C7-S8 -78°	0.42
3	N1-C2-C3-C4 98°; C2-C3-C4-N5 73°; C3-C4-N5-H14 -60°; N1-C2-O6-C7 -3°; C2-O6-C7-S8 -78°	1.01
4	N1-C2-C3-C4 98°; C2-C3-C4-N5 178°; C3-C4-N5-H14 -71°; N1-C2-O6-C7 -3°; C2-O6-C7-S8 -78°	1.25
5	N1-C2-C3-C4 -119°; C2-C3-C4-N5 -180°; C3-C4-N5-H14 -69°; N1-C2-O6-C7 -1°; C2-O6-C7-S8 -78°	1.52

N=C(CCO)OCC(=O)O:

conformer	shape	energy above the lowest (kcal/mol)
1	N1-C2-C3-C4 111°; C2-C3-C4-O5 -58°; C3-C4-O5-H16 78°; N1-C2-O6-C7 -10°; C2-O6-C7-C8 -72°; hydrogen bond O5-H···O9 2.04 Å	0.00
2	N1-C2-C3-C4 83°; C2-C3-C4-O5 65°; C3-C4-O5-H16 -68°; N1-C2-O6-C7 -9°; C2-O6-C7-C8 -72°; hydrogen bond O5-H···O9 2.01 Å	1.14
3	N1-C2-C3-C4 -21°; C2-C3-C4-O5 61°; C3-C4-O5-H16 68°; N1-C2-O6-C7 9°; C2-O6-C7-C8 -82°; hydrogen bond N1-H···O5 2.14 Å; hydrogen bond O10-H···N1 1.78 Å	4.05
4	N1-C2-C3-C4 81°; C2-C3-C4-O5 57°; C3-C4-O5-H16 -176°; N1-C2-O6-C7 -5°; C2-O6-C7-C8 -85°; hydrogen bond O10-H···O5 1.95 Å	4.21
5	N1-C2-C3-C4 -126°; C2-C3-C4-O5 -75°; C3-C4-O5-H16 58°; N1-C2-O6-C7 2°; C2-O6-C7-C8 168°	4.66

N=C(CCO)OCCO:

conformer	shape	energy above the lowest (kcal/mol)
1	N1-C2-C3-C4 -19°; C2-C3-C4-O5 63°; C3-C4-O5-H15 65°; N1-C2-O6-C7 -8°; C2-O6-C7-C8 73°; hydrogen bond N1-H···O5 2.18 Å; hydrogen bond O9-H···N1 1.90 Å	0.00
2	N1-C2-C3-C4 -10°; C2-C3-C4-O5 63°; C3-C4-O5-H15 -63°; N1-C2-O6-C7 -1°; C2-O6-C7-C8 179°; hydrogen bond O5-H···N1 2.10 Å	0.09
3	N1-C2-C3-C4 93°; C2-C3-C4-O5 68°; C3-C4-O5-H15 -68°; N1-C2-O6-C7 -11°; C2-O6-C7-C8 -74°; hydrogen bond O5-H···O9 2.04 Å	0.94
4	N1-C2-C3-C4 -119°; C2-C3-C4-O5 -73°; C3-C4-O5-H15 51°; N1-C2-O6-C7 -1°; C2-O6-C7-C8 -176°	0.99
5	N1-C2-C3-C4 -111°; C2-C3-C4-O5 -72°; C3-C4-O5-H15 60°; N1-C2-O6-C7 11°; C2-O6-C7-C8 163°	1.15

N=C(CCO)OCc1ccc(F)cc1:

conformer	shape	energy above the lowest (kcal/mol)
1	N1-C2-C3-C4 -123°; C2-C3-C4-O5 -75°; C3-C4-O5-H20 52°; N1-C2-O6-C7 4°; C2-O6-C7-C8 84°	0.00
2	N1-C2-C3-C4 -7°; C2-C3-C4-O5 63°; C3-C4-O5-H20 -63°; N1-C2-O6-C7 1°; C2-O6-C7-C8 -72°; hydrogen bond O5-H···N1 2.10 Å	0.06
3	N1-C2-C3-C4 10°; C2-C3-C4-O5 -64°; C3-C4-O5-H20 63°; N1-C2-O6-C7 3°; C2-O6-C7-C8 -73°; hydrogen bond O5-H···N1 2.10 Å	0.07
4	N1-C2-C3-C4 9°; C2-C3-C4-O5 -63°; C3-C4-O5-H20 62°; N1-C2-O6-C7 2°; C2-O6-C7-C8 179°; hydrogen bond O5-H···N1 2.09 Å	0.35
5	N1-C2-C3-C4 26°; C2-C3-C4-O5 -69°; C3-C4-O5-H20 -180°; N1-C2-O6-C7 -1°; C2-O6-C7-C8 -82°; hydrogen bond N1-H···O5 2.19 Å	1.04

N=C(CCO)OCc1ccncc1:

conformer	shape	energy above the lowest (kcal/mol)
1	N1-C2-C3-C4 101°; C2-C3-C4-O5 -61°; C3-C4-O5-H19 68°; N1-C2-O6-C7 -6°; C2-O6-C7-C8 -74°	0.00
2	N1-C2-C3-C4 126°; C2-C3-C4-O5 74°; C3-C4-O5-H19 -52°; N1-C2-O6-C7 4°; C2-O6-C7-C8 81°	0.84
3	N1-C2-C3-C4 -128°; C2-C3-C4-O5 -76°; C3-C4-O5-H19 54°; N1-C2-O6-C7 0°; C2-O6-C7-C8 179°	0.87
4	N1-C2-C3-C4 -10°; C2-C3-C4-O5 63°; C3-C4-O5-H19 -63°; N1-C2-O6-C7 -1°; C2-O6-C7-C8 -178°; hydrogen bond O5-H···N1 2.10 Å	1.11
5	N1-C2-C3-C4 -90°; C2-C3-C4-O5 64°; C3-C4-O5-H19 -62°; N1-C2-O6-C7 0°; C2-O6-C7-C8 -176°	1.26